**Reaction energies (calculated, isolated molecules, 298.15 K, ±1.5 to 3 kJ/mol)**

| reaction | type | heat of reaction (kJ/mol) |
| --- | --- | --- |
| OOCC(O)CC1CC1 + methane, C -> CCOO + (2-hydroxyethyl)cyclopropane, OCCC1CC1 | exchange of groups with methane | 29.4 |
| O=C(O)c1cocc1O + nitric acid, O[N+](=O)[O-] -> O=C(O)c1c(O)coc1[N+](=O)[O-] + water, O | nitration of the aromatic ring with nitric acid | -96.6 |
| NS(=O)(=O)CF + chlorine, ClCl -> NS(=O)(=O)C(F)Cl + hydrogen chloride, Cl | chlorination of a saturated carbon | -113.2 |
| C=Cc1cnc(C)nc1 + water, O -> Cc1ncc(C(C)O)cn1 | addition of water to the C=C bond | -40.0 |
| 2-propanol, CC(C)O -> acetone, CC(C)=O + hydrogen, [H][H] | loss of hydrogen from the alcohol | 55.9 |
| CC(=O)NCO + chlorine, ClCl -> CC(=O)NC(O)Cl + hydrogen chloride, Cl | chlorination of a saturated carbon | -131.6 |
| Nc1cnccc1S + chlorine, ClCl -> Nc1c(S)ccnc1Cl + hydrogen chloride, Cl | chlorination of the aromatic ring | -134.7 |
| COCC(=O)N=[N+]=[N-] + acetylene, C#C -> COCC(=O)n1ccnn1 | addition of acetylene to the azide | -250.3 |
| C1=CC(C2CC2)C=C1 + water, O -> OC1CC=CC1C1CC1 | addition of water to the C=C bond | -28.0 |
| O=C(O)CO + methane, C -> ethanol, CCO + formic acid, O=CO | exchange of groups with methane | 38.7 |
| CS(=O)(=O)CBC1CC1 + chlorine, ClCl -> CS(=O)(=O)CBC1(Cl)CC1 + hydrogen chloride, Cl | chlorination of a saturated carbon | -122.8 |
| OC(S)c1ccno1 -> O=C(S)c1ccno1 + hydrogen, [H][H] | loss of hydrogen from the alcohol | 42.2 |